Tautomeric equilibria, calculated (isolated molecules, 298.15 K, from a machine-learned potential, ±2 kJ/mol)

| tautomer A | tautomer B | ΔH (A to B) (kJ/mol) | ΔG (A to B) (kJ/mol) |
| --- | --- | --- | --- |
| CC(C)(C)CC(=O)C=Cc1cccs1 | CC(C)(C)C=C(O)C=Cc1cccs1 | 44 | 42 |
| CC(=O)NC(CC1CCC1)C(=O)O | C=C(O)NC(CC1CCC1)=C(O)O | 194 | 196 |
| CC(=O)NC(CC1CCC1)C(=O)O | CC(=O)NC(CC1CCC1)=C(O)O | 80 | 84 |
| CC(=O)NC(CC1CCC1)C(=O)O | CC(O)=NC(CC1CCC1)C(=O)O | 57 | 62 |
| CC(=O)NC(CC1CCC1)C(=O)O | CC(O)=NC(CC1CCC1)=C(O)O | 148 | 149 |
| C#CC(N)C(=O)OCC(C)(C)C | C#CC(=N)C(O)OCC(C)(C)C | 71 | 71 |
| C#CC(N)C(=O)OCC(C)(C)C | C#CC(N)=C(O)OCC(C)(C)C | 79 | 77 |
| CCCSCC(N)=O | CCCSCC(=N)O | 51 | 52 |
| CCCSCC(N)=O | CCCSC=C(N)O | 82 | 83 |
| NC(=S)CC(F)(F)F | NC(S)=CC(F)(F)F | 62 | 61 |
| NC(=S)CC(F)(F)F | N=C(S)CC(F)(F)F | 39 | 37 |
| COCNC(=O)C(N)Cc1ccccc1 | COCNC(O)C(=N)Cc1ccccc1 | 92 | 91 |
| COCNC(=O)C(N)Cc1ccccc1 | COCN=C(O)C(N)Cc1ccccc1 | 60 | 60 |
| COCNC(=O)C(N)Cc1ccccc1 | COCNC(O)=C(N)Cc1ccccc1 | 108 | 104 |
| COCNC(=O)C(N)Cc1ccccc1 | COCNC(O)C(N)=Cc1ccccc1 | 90 | 91 |